Relaxed molecules: calculated positions (Å); atoms in the order of the SMILES, hydrogens last

C1: at (-0.063, -2.176, 0.275)
C2: at (-0.508, -0.866, 0.910)
C3: at (-0.943, 0.155, -0.112)
C4: at (-0.892, 1.622, 0.193)
C5: at (0.032, 1.042, -0.845)
C6: at (1.485, 0.994, -0.550)
F7: at (2.095, 0.021, -1.289)
F8: at (2.076, 2.167, -0.910)
H9: at (-0.864, -2.602, -0.329)
H10: at (0.207, -2.908, 1.035)
H11: at (0.798, -2.022, -0.374)
H12: at (-1.346, -1.047, 1.588)
H13: at (0.293, -0.459, 1.529)
H14: at (-1.777, -0.165, -0.723)
H15: at (-0.446, 1.908, 1.136)
H16: at (-1.690, 2.264, -0.144)
H17: at (-0.178, 1.259, -1.883)
H18: at (1.723, 0.814, 0.496)

Bonds of each atom but hydrogen, with their lengths:
C1: C2 1.522, H9 1.090, H10 1.089, H11 1.089
C2: C1 1.522, C3 1.509, H12 1.093, H13 1.091
C3: C2 1.509, C4 1.499, C5 1.508, H14 1.082
C4: C3 1.499, C5 1.506, H15 1.082, H16 1.078
C5: C3 1.508, C4 1.506, C6 1.483, H17 1.081
C6: C5 1.483, F7 1.366, F8 1.362, H18 1.088
F7: C6 1.366
F8: C6 1.362

SMILES: CC[C@H]1C[C@H]1C(F)F

---

C1: at (3.724, 1.332, -1.191)
C2: at (2.495, 1.020, -1.601)
C3: at (1.251, 1.332, -0.830)
C4: at (0.629, 0.072, -0.258)
N5: at (1.421, -0.575, 0.791)
C6: at (0.471, -0.486, 1.765)
O7: at (0.418, -0.870, 2.902)
C8: at (-0.486, 0.263, 0.813)
C9: at (-1.777, -0.413, 0.587)
C10: at (-2.374, -1.486, 1.161)
C11: at (-3.626, -1.657, 0.484)
C12: at (-3.688, -0.676, -0.446)
O13: at (-2.568, 0.099, -0.402)
H14: at (3.884, 1.874, -0.268)
H15: at (4.596, 1.066, -1.771)
H16: at (2.367, 0.478, -2.533)
H17: at (0.512, 1.814, -1.477)
H18: at (1.481, 2.015, -0.012)
H19: at (0.333, -0.619, -1.048)
H20: at (2.324, -1.020, 0.778)
H21: at (-0.618, 1.311, 1.087)
H22: at (-1.973, -2.062, 1.977)
H23: at (-4.376, -2.405, 0.671)
H24: at (-4.418, -0.400, -1.182)

Bonds of each atom but hydrogen, with their lengths:
C1: C2 1.333, H14 1.082, H15 1.081
C2: C1 1.333, C3 1.496, H16 1.086
C3: C2 1.496, C4 1.517, H17 1.094, H18 1.090
C4: C3 1.517, N5 1.465, C8 1.558, H19 1.091
N5: C4 1.465, C6 1.363, H20 1.007
C6: N5 1.363, O7 1.201, C8 1.544
O7: C6 1.201
C8: C4 1.558, C6 1.544, C9 1.475, H21 1.091
C9: C8 1.475, C10 1.355, O13 1.366
C10: C9 1.355, C11 1.434, H22 1.076
C11: C10 1.434, C12 1.353, H23 1.076
C12: C11 1.353, O13 1.363, H24 1.073
O13: C9 1.366, C12 1.363

Double bonds: C1=C2, C6=O7
Aromatic bonds: C9:C10, C9:O13, C10:C11, C11:C12, C12:O13

SMILES: C=CC[C@H]1NC(=O)[C@@H]1c1ccco1

---

C1: at (2.309, -0.983, -0.945)
C2: at (1.161, -0.351, -1.175)
C3: at (0.315, 0.284, -0.112)
C4: at (0.862, 0.172, 1.230)
N5: at (1.256, 0.050, 2.311)
S6: at (-1.357, -0.530, -0.160)
C7: at (-2.152, 0.596, 0.988)
O8: at (-1.881, -0.211, -1.504)
H9: at (2.861, -1.426, -1.760)
H10: at (2.725, -1.067, 0.050)
H11: at (0.748, -0.274, -2.172)
H12: at (0.111, 1.331, -0.350)
H13: at (-2.092, 1.606, 0.587)
H14: at (-3.190, 0.281, 1.051)
H15: at (-1.677, 0.521, 1.965)

Bonds of each atom but hydrogen, with their lengths:
C1: C2 1.330, H9 1.079, H10 1.082
C2: C1 1.330, C3 1.500, H11 1.082
C3: C2 1.500, C4 1.454, S6 1.860, H12 1.093
C4: C3 1.454, N5 1.157
N5: C4 1.157
S6: C3 1.860, C7 1.794, O8 1.477
C7: S6 1.794, H13 1.088, H14 1.087, H15 1.089
O8: S6 1.477

Double bonds: C1=C2, S6=O8
Triple bond: C4#N5

C3 [C@H]: H12, C4, S6 anticlockwise seen from C2

SMILES: C=C[C@H](C#N)[S@@](C)=O

---

C1: at (3.394, 1.324, -4.223)
C2: at (3.448, 1.506, -2.905)
C3: at (2.236, 1.653, -2.045)
C4: at (2.232, 0.716, -0.863)
O5: at (3.193, 0.099, -0.475)
N6: at (0.980, 0.690, -0.190)
C7: at (0.587, -0.460, 0.197)
C8: at (-0.658, -0.646, 0.948)
C9: at (-1.484, 0.441, 1.254)
C10: at (-2.650, 0.247, 1.971)
C11: at (-2.972, -1.042, 2.377)
N12: at (-4.213, -1.252, 3.138)
O13: at (-4.464, -2.389, 3.508)
O14: at (-4.916, -0.275, 3.351)
C15: at (-2.176, -2.138, 2.093)
C16: at (-1.010, -1.928, 1.367)
H17: at (2.448, 1.265, -4.745)
H18: at (4.294, 1.227, -4.812)
H19: at (4.405, 1.546, -2.402)
H20: at (2.171, 2.661, -1.622)
H21: at (1.317, 1.507, -2.614)
H22: at (1.175, -1.357, -0.017)
H23: at (-1.195, 1.426, 0.920)
H24: at (-3.309, 1.063, 2.220)
H25: at (-2.468, -3.118, 2.436)
H26: at (-0.367, -2.765, 1.130)

Bonds of each atom but hydrogen, with their lengths:
C1: C2 1.332, H17 1.082, H18 1.080
C2: C1 1.332, C3 1.493, H19 1.082
C3: C2 1.493, C4 1.508, H20 1.095, H21 1.091
C4: C3 1.508, O5 1.206, N6 1.422
O5: C4 1.206
N6: C4 1.422, C7 1.275
C7: N6 1.275, C8 1.466, H22 1.094
C8: C7 1.466, C9 1.399, C16 1.394
C9: C8 1.399, C10 1.382, H23 1.079
C10: C9 1.382, C11 1.389, H24 1.078
C11: C10 1.389, N12 1.471, C15 1.384
N12: C11 1.471, O13 1.222, O14 1.222
O13: N12 1.222
O14: N12 1.222
C15: C11 1.384, C16 1.390, H25 1.079
C16: C8 1.394, C15 1.390, H26 1.082

Double bonds: C1=C2, C4=O5, N6=C7, N12=O13
Aromatic bonds: C8:C9, C8:C16, C9:C10, C10:C11, C11:C15, C15:C16

N6=C7 E: C4 and C8 on opposite sides

SMILES: C=CCC(=O)/N=C/c1ccc([N+](=O)[O-])cc1